**Calculated bond lengths and angles of COC(=O)[C@@]1(/C=N/[C@H]2CCCO2)CCC[C@@](O)(C(C)C)[C@H]1C (isolated molecules, atoms numbered as in the SMILES, hydrogens last)**

{"bond": "C1-O2", "length_angstrom": 1.432}
{"bond": "O2-C3", "length_angstrom": 1.346}
{"bond": "C3=O4", "length_angstrom": 1.202}
{"bond": "C3-C5", "length_angstrom": 1.526}
{"bond": "C5-C6", "length_angstrom": 1.516}
{"bond": "C6=N7", "length_angstrom": 1.267}
{"bond": "N7-C8", "length_angstrom": 1.453}
{"bond": "C8-C9", "length_angstrom": 1.539}
{"bond": "C9-C10", "length_angstrom": 1.535}
{"bond": "C10-C11", "length_angstrom": 1.521}
{"bond": "C11-O12", "length_angstrom": 1.425}
{"bond": "C5-C13", "length_angstrom": 1.527}
{"bond": "C13-C14", "length_angstrom": 1.522}
{"bond": "C14-C15", "length_angstrom": 1.526}
{"bond": "C15-C16", "length_angstrom": 1.529}
{"bond": "C16-O17", "length_angstrom": 1.435}
{"bond": "C16-C18", "length_angstrom": 1.545}
{"bond": "C18-C19", "length_angstrom": 1.527}
{"bond": "C18-C20", "length_angstrom": 1.528}
{"bond": "C16-C21", "length_angstrom": 1.551}
{"bond": "C21-C22", "length_angstrom": 1.529}
{"bond": "C21-C5", "length_angstrom": 1.557}
{"bond": "O12-C8", "length_angstrom": 1.413}
{"bond": "C1-H23", "length_angstrom": 1.087}
{"bond": "C1-H24", "length_angstrom": 1.087}
{"bond": "C1-H25", "length_angstrom": 1.084}
{"bond": "C6-H26", "length_angstrom": 1.094}
{"bond": "C8-H27", "length_angstrom": 1.094}
{"bond": "C9-H28", "length_angstrom": 1.087}
{"bond": "C9-H29", "length_angstrom": 1.088}
{"bond": "C10-H30", "length_angstrom": 1.089}
{"bond": "C10-H31", "length_angstrom": 1.088}
{"bond": "C11-H32", "length_angstrom": 1.086}
{"bond": "C11-H33", "length_angstrom": 1.093}
{"bond": "C13-H34", "length_angstrom": 1.088}
{"bond": "C13-H35", "length_angstrom": 1.091}
{"bond": "C14-H36", "length_angstrom": 1.093}
{"bond": "C14-H37", "length_angstrom": 1.091}
{"bond": "C15-H38", "length_angstrom": 1.093}
{"bond": "C15-H39", "length_angstrom": 1.089}
{"bond": "O17-H40", "length_angstrom": 0.960}
{"bond": "C18-H41", "length_angstrom": 1.093}
{"bond": "C19-H42", "length_angstrom": 1.089}
{"bond": "C19-H43", "length_angstrom": 1.090}
{"bond": "C19-H44", "length_angstrom": 1.090}
{"bond": "C20-H45", "length_angstrom": 1.090}
{"bond": "C20-H46", "length_angstrom": 1.089}
{"bond": "C20-H47", "length_angstrom": 1.088}
{"bond": "C21-H48", "length_angstrom": 1.091}
{"bond": "C22-H49", "length_angstrom": 1.090}
{"bond": "C22-H50", "length_angstrom": 1.088}
{"bond": "C22-H51", "length_angstrom": 1.089}

{"angle": "C1-O2-C3", "value_degrees": 114.4}
{"angle": "O2-C3-O4", "value_degrees": 123.1}
{"angle": "O2-C3-C5", "value_degrees": 111.3}
{"angle": "O4-C3-C5", "value_degrees": 125.6}
{"angle": "C3-C5-C6", "value_degrees": 105.4}
{"angle": "C3-C5-C13", "value_degrees": 109.0}
{"angle": "C3-C5-C21", "value_degrees": 108.5}
{"angle": "C6-C5-C13", "value_degrees": 112.5}
{"angle": "C6-C5-C21", "value_degrees": 109.6}
{"angle": "C13-C5-C21", "value_degrees": 111.7}
{"angle": "C5-C6-N7", "value_degrees": 122.2}
{"angle": "C6-N7-C8", "value_degrees": 116.4}
{"angle": "N7-C8-C9", "value_degrees": 109.9}
{"angle": "N7-C8-O12", "value_degrees": 108.5}